Geometry and vibrations, computed (isolated molecules, Å, at the energy minimum)

**C1CNCC[C@H]2[C@@H](C1)CS[C@H]1CNCC[C@H]21, C13H24N2S**

40
C1CNCC[C@H]2[C@@H](C1)CS[C@H]1CNCC[C@H]21
C 0.949 3.134 -0.860
C 2.414 2.697 -0.943
N 2.611 1.460 -1.697
C 2.735 0.220 -0.920
C 1.458 -0.623 -0.816
C 0.500 -0.341 0.354
C 0.378 1.161 0.648
C -0.017 1.987 -0.585
C -0.512 1.445 1.854
S -2.205 0.862 1.651
C -1.808 -0.867 1.303
C -3.128 -1.604 1.073
N -2.966 -3.015 0.761
C -2.062 -3.198 -0.367
C -0.708 -2.517 -0.195
C -0.859 -1.023 0.112
H 0.667 3.610 -1.801
H 0.865 3.898 -0.080
H 2.837 2.603 0.065
H 2.979 3.489 -1.435
H 3.441 1.558 -2.258
H 3.143 0.418 0.081
H 3.474 -0.394 -1.436
H 1.769 -1.666 -0.745
H 0.928 -0.525 -1.767
H 0.930 -0.804 1.254
H 1.375 1.480 0.965
H -0.040 1.352 -1.470
H -1.029 2.374 -0.463
H -0.092 0.988 2.753
H -0.581 2.519 2.029
H -1.325 -1.287 2.195
H -3.650 -1.132 0.235
H -3.767 -1.503 1.951
H -2.593 -3.496 1.571
H -2.560 -2.789 -1.251
H -1.932 -4.267 -0.538
H -0.161 -2.998 0.624
H -0.120 -2.662 -1.102
H -1.337 -0.541 -0.751

Harmonic vibrations (cm^-1): 62, 82, 126, 139, 169, 182, 203, 238, 267, 286, 303, 333, 348, 356, 380, 407, 422, 440, 464, 505, 519, 544, 582, 657, 706, 724, 763, 774, 783, 800, 844, 851, 881, 900, 908, 927, 948, 968, 996, 1008, 1016, 1024, 1048, 1072, 1086, 1093, 1097, 1121, 1124, 1138, 1157, 1167, 1181, 1190, 1201, 1219, 1229, 1237, 1258, 1278, 1282, 1289, 1309, 1315, 1329, 1340, 1345, 1351, 1364, 1366, 1374, 1378, 1383, 1389, 1394, 1397, 1402, 1417, 1427, 1466, 1480, 1481, 1485, 1488, 1489, 1498, 1499, 1503, 1512, 1514, 2960, 2967, 2972, 2987, 2996, 3008, 3020, 3024, 3026, 3028, 3031, 3040, 3054, 3064, 3067, 3077, 3078, 3086, 3087, 3088, 3091, 3100, 3505, 3576
Zero-point energy: 9.977 eV
Entropy at 298.15 K (vibrations below 60 cm^-1 counted as 60): 491.4 J/(mol K)
Rotational constants (GHz): 0.839, 0.330, 0.258

**C1CNCC[C@H]2[C@@H](C1)CS[C@H]1CNCC[C@@H]21, C13H24N2S**

40
C1CNCC[C@H]2[C@@H](C1)CS[C@H]1CNCC[C@@H]21
C 2.179 1.460 1.914
C 1.374 1.070 3.148
N -0.033 1.461 3.051
C -0.960 0.345 2.905
C -0.717 -0.477 1.650
C -0.808 0.289 0.329
C 0.361 1.278 0.075
C 1.750 0.837 0.586
C 0.476 1.650 -1.410
S -1.122 1.770 -2.230
C -1.562 0.012 -2.123
C -1.095 -0.752 -3.360
N -1.287 -2.171 -3.096
C -0.295 -2.701 -2.156
C 0.110 -1.624 -1.146
C -1.061 -0.691 -0.830
H 3.226 1.204 2.099
H 2.132 2.548 1.815
H 1.822 1.564 4.012
H 1.466 -0.008 3.330
H -0.296 1.995 3.865
H -1.970 0.760 2.870
H -0.917 -0.339 3.767
H -1.474 -1.267 1.641
H 0.241 -0.993 1.734
H -1.712 0.905 0.386
H 0.099 2.190 0.609
H 1.822 -0.251 0.641
H 2.494 1.139 -0.157
H 1.094 0.935 -1.956
H 0.955 2.623 -1.514
H -2.652 0.001 -2.112
H -1.698 -0.460 -4.218
H -0.054 -0.485 -3.592
H -1.279 -2.701 -3.954
H 0.605 -3.066 -2.665
H -0.741 -3.549 -1.632
H 0.461 -2.111 -0.235
H 0.954 -1.054 -1.533
H -1.885 -1.336 -0.510

Harmonic vibrations (cm^-1): 61, 86, 97, 152, 176, 183, 217, 222, 250, 280, 298, 315, 347, 359, 374, 392, 414, 439, 460, 500, 523, 548, 590, 680, 704, 722, 752, 765, 775, 821, 863, 874, 882, 890, 920, 920, 929, 963, 985, 1000, 1015, 1034, 1048, 1061, 1077, 1090, 1118, 1122, 1139, 1150, 1163, 1172, 1174, 1201, 1214, 1218, 1236, 1246, 1258, 1271, 1283, 1288, 1296, 1304, 1322, 1324, 1328, 1341, 1353, 1360, 1368, 1380, 1385, 1398, 1401, 1410, 1415, 1417, 1424, 1470, 1477, 1479, 1479, 1490, 1500, 1505, 1507, 1514, 1516, 1529, 2935, 2955, 2980, 2986, 3012, 3013, 3020, 3022, 3032, 3042, 3048, 3054, 3056, 3059, 3061, 3067, 3068, 3074, 3084, 3097, 3099, 3107, 3559, 3561
Zero-point energy: 9.980 eV
Entropy at 298.15 K (vibrations below 60 cm^-1 counted as 60): 493.1 J/(mol K)
Rotational constants (GHz): 0.837, 0.324, 0.291